Relaxed molecules, computed positions (Å). Atoms in no particular order

Positions:
F1 2.151 -0.581 1.639
C2 0.448 -0.396 -0.498
H3 -2.222 -0.391 -1.215
H4 0.446 -1.301 0.112
H5 -0.481 0.815 1.002
H6 -2.821 0.565 0.137
H7 -2.099 -1.014 0.428
N8 1.736 0.286 -0.455
C9 -0.662 0.538 -0.038
H10 3.419 0.649 0.675
C11 2.459 0.169 0.552
C12 -2.030 -0.112 -0.179
H13 -0.614 1.456 -0.625
H14 0.272 -0.682 -1.534

SMILES: CCC/N=C\F

---

Positions:
C1 0.601 0.461 3.149
O2 0.568 -0.452 -3.539
C3 -1.036 -0.571 1.760
O4 2.167 1.394 4.559
H5 -0.642 -1.148 3.806
H6 1.979 0.673 -4.419
H7 -2.047 -1.850 -2.399
C8 -0.316 -0.564 -2.532
Br9 -0.241 -3.083 -1.227
C10 -0.982 -1.908 -2.590
H11 1.859 0.906 -2.650
H12 -0.789 -2.381 -3.544
H13 -1.804 -1.318 1.608
H14 0.592 1.882 0.095
O15 0.953 -0.231 5.320
H16 -1.979 -0.738 -0.632
C17 -0.692 0.285 0.717
C18 0.317 1.230 0.911
H19 1.754 2.046 2.301
C20 0.971 1.325 2.129
H21 0.633 1.614 -3.713
C22 -1.420 0.202 -0.603
C23 1.304 0.771 -3.576
N24 1.292 0.548 4.441
H25 -2.150 1.014 -0.652
C26 -0.394 -0.490 2.989
N27 -0.498 0.379 -1.708

SMILES: CO/C(CBr)=N/Cc1ccc([N+](=O)[O-])cc1

---

Positions:
H1 -1.198 -1.311 1.537
H2 2.067 -0.142 1.364
C3 1.009 -0.134 1.604
C4 -0.618 1.549 -0.786
O5 0.751 -1.864 0.042
H6 1.323 0.514 -1.042
Cl7 0.777 -1.177 3.032
H8 -1.375 1.624 -0.021
C9 0.305 0.370 -0.709
H10 0.277 -2.155 -0.741
O11 -1.159 -0.762 0.745
C12 0.195 -0.627 0.417
H13 0.683 0.863 1.880
H14 -0.209 2.483 -1.139
H15 -1.617 -0.229 -1.635
H16 -0.447 0.581 -2.785
C17 -0.764 0.418 -1.766

SMILES: OC(O)(CCl)C1CC1

---

Positions:
H1 1.454 1.791 -0.008
H2 1.078 -0.564 -0.409
C3 0.594 1.522 -0.621
H4 0.348 -0.340 3.339
H5 -1.249 1.639 -2.988
C6 0.189 0.072 -0.403
H7 -0.241 0.506 -3.921
C8 -1.006 -1.952 1.138
H9 -1.776 -2.196 0.408
H10 -0.090 -2.489 0.886
C11 -0.431 0.924 -2.935
C12 0.689 -0.092 2.334
P13 -0.747 -0.134 1.184
H14 -0.235 2.192 -0.389
H15 1.467 -0.800 2.043
S16 -0.878 -0.424 -1.793
S17 1.073 1.713 -2.350
H18 1.113 0.911 2.368
H19 -1.353 -2.280 2.117

SMILES: CP(C)[C@@H]1CSCS1

---

Positions:
C1 -0.351 0.163 0.402
H2 1.069 -0.517 1.774
H3 -3.512 2.904 -0.600
O4 2.047 -0.130 -1.326
H5 3.488 -1.143 1.200
H6 -1.062 0.337 1.202
C7 -0.843 0.435 -0.958
H8 3.773 -1.742 -0.452
H9 -4.467 0.686 -0.628
C10 1.976 -0.614 -0.215
H11 2.556 -2.506 0.603
C12 3.020 -1.564 0.309
H13 -3.116 1.398 1.217
C14 0.865 -0.308 0.730
H15 -0.170 0.175 -1.771
N16 -1.980 0.935 -1.233
Si17 -3.293 1.491 -0.254

SMILES: CC(=O)/C=C\C=N/[SiH3]

---

Positions:
H1 3.527 2.145 0.211
C2 1.857 3.329 -0.565
H3 2.796 3.130 1.495
H4 -3.766 -1.611 2.729
H5 -0.112 -0.748 1.090
H6 -1.664 -2.935 -2.561
N7 -1.083 -2.154 -2.292
C8 -3.330 -1.432 1.758
C9 1.819 0.091 0.764
H10 -0.477 -3.235 -0.540
N11 0.693 -0.782 0.488
H12 0.040 2.084 -1.118
C13 1.459 1.546 0.568
S14 -2.899 -0.478 -0.579
H15 0.677 1.842 1.272
C16 -1.885 -1.756 -0.036
H17 1.193 4.096 -0.168
H18 2.456 3.758 -1.364
H19 -4.608 0.197 1.023
C20 1.094 2.018 -0.858
H21 -0.224 -2.179 -2.827
C22 -3.783 -0.482 0.888
C23 0.549 -1.404 -0.700
O24 1.391 -1.396 -1.583
H25 2.168 -0.091 1.783
H26 -1.728 -2.968 1.739
H27 1.607 1.410 -1.602
H28 2.613 -0.193 0.075
C29 2.599 2.590 0.572
C30 -2.235 -2.166 1.223
C31 -0.742 -2.224 -0.882

SMILES: N[C@@H](C(=O)NCC1CCC1)c1cccs1

---

Positions:
H1 -0.274 -0.549 -4.192
N2 -0.058 -0.161 -0.347
H3 1.326 -0.016 4.169
H4 -1.685 0.524 -4.289
C5 0.107 0.315 2.421
N6 -0.174 -0.357 -1.699
H7 -0.064 1.202 -4.404
H8 1.190 -1.435 2.274
C9 -0.664 0.431 -3.927
C10 -0.660 0.675 -2.444
O11 -0.521 1.190 1.854
H12 -0.482 0.682 0.039
C13 0.616 -1.030 0.391
S14 1.369 -2.390 -0.210
H15 0.342 -1.157 -2.040
C16 0.312 0.286 3.910
H17 0.106 1.274 4.307
H18 -0.383 -0.426 4.353
N19 0.671 -0.749 1.752
O20 -1.074 1.690 -1.917

SMILES: CC(=O)NNC(=S)NC(C)=O

---

Positions:
S1 -0.734 0.480 3.465
C2 -1.688 0.803 -1.466
H3 2.024 -0.270 -1.353
H4 -1.817 -0.022 0.506
C5 0.714 -0.837 0.978
H6 2.413 0.464 1.491
H7 -3.289 1.214 -3.683
H8 1.458 1.541 3.428
H9 -2.731 2.521 -4.750
C10 1.974 -2.760 1.549
H11 0.907 -2.090 3.269
C12 -2.608 2.062 -3.775
H13 -2.834 2.794 -2.997
C14 -1.165 0.171 -0.337
C15 1.575 -2.808 2.819
H16 -0.113 -1.280 1.542
H17 2.657 -3.489 1.137
O18 -1.259 1.645 -3.708
H19 -2.728 1.085 -1.480
C20 0.166 -0.214 -0.278
C21 1.420 0.184 1.822
C22 0.900 0.787 2.892
H23 1.107 0.846 -3.370
C24 0.483 0.656 -2.508
H25 -0.534 0.907 4.715
O26 1.622 -1.865 0.590
C27 -0.859 1.044 -2.555
H28 1.949 -3.611 3.435
C29 0.988 0.037 -1.380

SMILES: C=CO[C@@H](/C=C\S)c1ccc(OC)cc1